## Bond dissociation enthalpy by substituent (computed, isolated molecules, 298.15 K, from a machine-learned potential, ±0.5 kcal/mol)

| substituent | molecule | product | bond dissociation enthalpy (kcal/mol) |
| --- | --- | --- | --- |
| bromo | BrC1CCCCC1 (bromocyclohexane) | BrC1[CH]CCCC1 + [H] | 96.2 |
| isopropyl | CC(C)C1CCCCC1 (isopropylcyclohexane) | CC(C)C1[CH]CCCC1 + [H] | 98.6 |
| acetyl | CC(=O)C1CCCCC1 (acetylcyclohexane) | CC(=O)C1[CH]CCCC1 + [H] | 98.9 |
| phenyl | c1ccc(C2CCCCC2)cc1 (phenylcyclohexane) | [CH]1CCCCC1c1ccccc1 + [H] | 98.9 |
| methyl | CC1CCCCC1 (methylcyclohexane) | CC1[CH]CCCC1 + [H] | 99.2 |
| methoxy | COC1CCCCC1 (methoxycyclohexane) | COC1[CH]CCCC1 + [H] | 99.6 |
| acetoxy | CC(=O)OC1CCCCC1 (acetoxycyclohexane) | CC(=O)OC1[CH]CCCC1 + [H] | 100.2 |
| cyano | N#CC1CCCCC1 (cyanocyclohexane) | N#CC1[CH]CCCC1 + [H] | 100.4 |